Vibrations of OCOCOCc1cccs1, C7H10O3S (calculated, isolated molecules, harmonic)

Harmonic vibrations (cm^-1): 29, 42, 72, 102, 133, 186, 274, 286, 328, 431, 467, 510, 533, 577, 619, 665, 715, 735, 769, 847, 875, 918, 945, 970, 999, 1046, 1066, 1093, 1099, 1112, 1140, 1193, 1204, 1249, 1297, 1304, 1344, 1397, 1407, 1412, 1440, 1458, 1480, 1512, 1518, 1528, 1586, 3000, 3025, 3033, 3087, 3094, 3152, 3209, 3227, 3255, 3799
Zero-point energy: 105.5 kcal/mol
Entropy at 298.15 K (vibrations below 60 cm^-1 counted as 60): 437.1 J/(mol K)
Rotational constants (GHz): 2.135, 0.549, 0.460